Enthalpies of isomers, calculated (gas phase, 298.15 K)

**C11H10F3NO2 (±0.03 eV)**

isomer: relative enthalpy (eV)
- CC(=O)CC(=O)Nc1cccc(C(F)(F)F)c1: 0.000
- N/C(O)=C/C(=O)Cc1ccc(C(F)(F)F)cc1: 0.052
- N/C=C\C(=O)OCc1ccc(C(F)(F)F)cc1: 0.420
- NC(=O)/C=C\[C@@H](O)c1ccc(C(F)(F)F)cc1: 0.555
- CC(=O)O/C=N\Cc1ccc(C(F)(F)F)cc1: 0.711
- N#Cc1ccc(C[C@@H](CO)OC(F)(F)F)cc1: 0.835
- O=C1N[C@@H](CO)[C@@H]1c1ccc(C(F)(F)F)cc1: 0.918
- N#C[C@@](O)(CCO)c1ccc(C(F)(F)F)cc1: 1.005
- COc1ccc([C@@H]2NC(=O)[C@H]2C(F)(F)F)cc1: 1.215
- CO[C@@](O)(C#N)Cc1ccc(C(F)(F)F)cc1: 1.217
- COC(=O)[C@@H]1N[C@H]1c1ccc(C(F)(F)F)cc1: 1.281
- CC(=O)C[C@@H](N=O)c1ccc(C(F)(F)F)cc1: 2.746

**C11H12O3 (±0.01 eV)**

- O=C1O[C@@H](Cc2ccccc2)C[C@@H]1O: 0.000
- O=C1O[C@@H](Cc2ccccc2)C[C@H]1O: 0.021